Computed tautomeric equilibria (gas phase, 298.15 K, ±0.014 eV)

tautomer A: tautomer B, ΔH (A to B) (eV), ΔG (A to B) (eV), B at equilibrium (%)
NC(=O)CN=C=O: NC(O)=CN=C=O, 0.857, 0.876, <1
NC(=O)CN=C=O: N=C(O)CN=C=O, 0.516, 0.540, <1
O=C=NCCC(=O)O: O=C=NCC=C(O)O, 1.082, 1.068, <1